Geometry of O=NO[C@H]1CCC[C@H](CO)C1, C7H13NO3, computed (gas phase, Å, at the energy minimum)

Rotational constants (GHz): 2.150, 0.606, 0.544

24
O=NO[C@H]1CCC[C@H](CO)C1 C7H13NO3
H 0.908 1.576 1.331
H 1.158 -0.527 2.610
C -1.329 0.563 -2.050
O 4.304 -0.514 0.582
H -1.888 0.553 0.641
H -0.427 1.409 2.458
H -0.859 -1.572 -0.409
C -0.965 1.082 0.391
O -2.507 -0.173 -1.740
C 0.035 -0.984 -0.623
O 2.213 -0.455 0.174
C 0.015 0.987 1.555
N 3.293 -1.054 0.843
H -1.233 2.124 0.204
H -3.112 -0.101 -2.479
H 0.505 -1.410 -1.511
H 0.521 1.033 -1.152
H 1.220 -2.161 0.743
C -0.375 0.467 -0.877
H -0.454 -1.038 2.125
H -0.852 0.156 -2.947
C 0.420 -0.461 1.810
C 0.979 -1.113 0.557
H -1.573 1.613 -2.237